Reaction enthalpies from bond strengths (computed, isolated molecules, 298.15 K, bond dissociation enthalpies in kJ/mol, from a machine-learned potential, ±2 kJ/mol):

O=CCOC(=O)CF + water (O) -> O=C(CF)OO + acetaldehyde (CC=O); broken O-C in O=CCOC(=O)CF 342.0, O-H in water (O) 496.4; formed O-O in O=C(CF)OO 192.3, C-H in acetaldehyde (CC=O) 398.6; ΔH 838.4 - 590.9 = 247.5 kJ/mol